## Isomers, computed (isolated molecules, 298.15 K, from a machine-learned potential, ±0.5 kcal/mol)

### C8H9NS

{"isomer": "Nc1ccc(/C=C/S)cc1", "relative_enthalpy_kcal_per_mol": 0.0}
{"isomer": "SC/C=C/c1ccncc1", "relative_enthalpy_kcal_per_mol": 7.1}
{"isomer": "CS/C=C/c1ccncc1", "relative_enthalpy_kcal_per_mol": 8.3}

### C4H3F2N3

{"isomer": "FC(F)c1ncncn1", "relative_enthalpy_kcal_per_mol": 0.0}
{"isomer": "FC(F)c1cnncn1", "relative_enthalpy_kcal_per_mol": 25.4}
{"isomer": "FC(F)c1nccnn1", "relative_enthalpy_kcal_per_mol": 26.0}

### C6H4N4

{"isomer": "c1ncc2cncnc2n1", "relative_enthalpy_kcal_per_mol": 0.0}
{"isomer": "c1nncc2cnncc12", "relative_enthalpy_kcal_per_mol": 45.6}